Enthalpies of isomers (computed, isolated molecules, 298.15 K)

C4H4O5S (±0.02 eV):

isomer: enthalpy above the lowest of these (eV)
O=S(=O)(O)Oc1ccco1: 0.000
C[S@@](=O)C(=O)C(=O)C(=O)O: 0.281

C7H9F3O (±0.009 eV):

C=C(CO/C=C/CF)C(F)F: 0.000
C=C(CO/C=C\CF)C(F)F: 0.080

C13H18OSi (±0.011 eV):

COc1ccc([C@@H]2CCC=C[C@H]2[SiH3])cc1: 0.000
COc1ccc([C@@H]2CCC=C[C@@H]2[SiH3])cc1: 0.010

C14H15NO2 (±0.03 eV):

CC(=O)Oc1cccc2ccc(N(C)C)cc12: 0.000
COC(=O)c1ccc2cccc(N(C)C)c2c1: 0.028
CC(=O)Oc1ccc2cccc(N(C)C)c2c1: 0.043
COC(=O)c1cccc2ccc(N(C)C)cc12: 0.064
CC(C)(C)c1ccc2cccc([N+](=O)[O-])c2c1: 2.335
CC(C)(C)c1cccc2ccc([N+](=O)[O-])cc12: 2.408

C11H16N2 (±0.01 eV):

C(=C\[C@@H]1CCCNC1)/c1cc[nH]c1: 0.000
C(=C/[C@@H]1CCCNC1)/c1cc[nH]c1: 0.070

C8H15BrOSi (±0.009 eV):

C=C[C@@H](Br)O/C=C\[Si](C)(C)C: 0.000
C=C[C@@H](Br)O/C=C/[Si](C)(C)C: 0.007